Relaxed molecules, calculated positions (Å). Atoms in the order of the SMILES, hydrogens last

21
C6H11FN2O
N 0.747 1.731 0.015
C 0.251 0.489 -0.575
C -1.125 0.130 -0.025
O -1.896 -0.572 -0.645
N -1.369 0.604 1.233
C -2.622 0.430 1.859
F -3.469 1.501 1.590
C 1.211 -0.628 -0.261
C 2.327 -0.912 -1.229
C 1.178 -1.871 -1.092
H 0.303 2.536 -0.408
H 1.741 1.810 -0.157
H 0.123 0.536 -1.661
H -0.700 1.267 1.591
H -2.505 0.389 2.938
H -3.091 -0.466 1.466
H 1.433 -0.741 0.793
H 3.287 -1.203 -0.829
H 2.369 -0.310 -2.126
H 1.360 -2.811 -0.595
H 0.449 -1.909 -1.886

Bonds of each atom but hydrogen, with their lengths:
N1: C2 1.462, H11 1.012, H12 1.012
C2: N1 1.462, C3 1.525, C8 1.506, H13 1.095
C3: C2 1.525, O4 1.213, N5 1.366
O4: C3 1.213
N5: C3 1.366, C6 1.411, H14 1.008
C6: N5 1.411, F7 1.392, H15 1.086, H16 1.085
F7: C6 1.392
C8: C2 1.506, C9 1.504, C10 1.496, H17 1.083
C9: C8 1.504, C10 1.503, H18 1.080, H19 1.081
C10: C8 1.496, C9 1.503, H20 1.079, H21 1.079

Double bond: C3=O4

SMILES: N[C@H](C(=O)NCF)C1CC1

---

23
C7H12O4
C -0.676 3.700 -0.059
C -0.016 2.698 -0.641
C 1.294 2.871 -1.346
C -0.603 1.324 -0.645
O 0.376 0.429 -0.071
C -0.008 -0.840 -0.026
O -1.066 -1.264 -0.431
O 0.958 -1.552 0.536
C 0.756 -2.982 0.585
C -0.290 -3.422 1.595
O -1.586 -3.564 1.063
H -0.295 4.711 -0.086
H -1.614 3.533 0.451
H 1.598 3.915 -1.351
H 2.069 2.282 -0.857
H 1.226 2.521 -2.377
H -1.519 1.273 -0.061
H -0.816 0.985 -1.659
H 1.736 -3.354 0.870
H 0.498 -3.343 -0.409
H -0.004 -4.404 1.969
H -0.268 -2.726 2.440
H -1.751 -2.792 0.511

Bonds of each atom but hydrogen, with their lengths:
C1: C2 1.334, H12 1.081, H13 1.081
C2: C1 1.334, C3 1.498, C4 1.494
C3: C2 1.498, H14 1.087, H15 1.089, H16 1.091
C4: C2 1.494, O5 1.445, H17 1.088, H18 1.090
O5: C4 1.445, C6 1.327
C6: O5 1.327, O7 1.210, O8 1.325
O7: C6 1.210
O8: C6 1.325, C9 1.445
C9: O8 1.445, C10 1.519, H19 1.086, H20 1.089
C10: C9 1.519, O11 1.408, H21 1.089, H22 1.095
O11: C10 1.408, H23 0.963

Double bonds: C1=C2, C6=O7

SMILES: C=C(C)COC(=O)OCCO

---

31
C13H13NO4
C -1.079 -2.708 -3.043
C 0.203 -2.358 -2.989
C 0.905 -1.796 -1.793
C 1.436 -0.417 -2.052
C 2.710 -0.084 -1.863
O -0.041 -1.726 -0.703
C 0.489 -1.774 0.531
O 1.646 -1.995 0.774
C -0.561 -1.454 1.569
C -0.685 0.045 1.682
C 0.285 0.772 2.372
C 0.212 2.155 2.449
C -0.845 2.796 1.821
N -0.931 4.260 1.894
O -0.065 4.846 2.527
O -1.861 4.803 1.317
C -1.823 2.104 1.124
C -1.733 0.721 1.058
H -1.726 -2.612 -2.183
H -1.503 -3.103 -3.954
H 0.835 -2.458 -3.863
H 1.726 -2.449 -1.492
H 0.711 0.309 -2.401
H 3.064 0.917 -2.060
H 3.426 -0.808 -1.498
H -0.234 -1.884 2.513
H -1.512 -1.892 1.275
H 1.106 0.250 2.844
H 0.951 2.735 2.978
H -2.625 2.646 0.651
H -2.482 0.163 0.514

Bonds of each atom but hydrogen, with their lengths:
C1: C2 1.330, H19 1.080, H20 1.080
C2: C1 1.330, C3 1.496, H21 1.083
C3: C2 1.496, C4 1.500, O6 1.445, H22 1.091
C4: C3 1.500, C5 1.330, H23 1.084
C5: C4 1.330, H24 1.080, H25 1.082
O6: C3 1.445, C7 1.344
C7: O6 1.344, O8 1.203, C9 1.511
O8: C7 1.203
C9: C7 1.511, C10 1.508, H26 1.088, H27 1.088
C10: C9 1.508, C11 1.395, C18 1.395
C11: C10 1.395, C12 1.387, H28 1.081
C12: C11 1.387, C13 1.387, H29 1.078
C13: C12 1.387, N14 1.468, C17 1.386
N14: C13 1.468, O15 1.222, O16 1.222
O15: N14 1.222
O16: N14 1.222
C17: C13 1.386, C18 1.387, H30 1.077
C18: C10 1.395, C17 1.387, H31 1.081

Double bonds: C1=C2, C4=C5, C7=O8, N14=O15
Aromatic bonds: C10:C11, C10:C18, C11:C12, C12:C13, C13:C17, C17:C18

SMILES: C=CC(C=C)OC(=O)Cc1ccc([N+](=O)[O-])cc1